Bond dissociation enthalpy by substituent (computed, gas phase, 298.15 K, from a machine-learned potential, ±0.6 kcal/mol)

substituent	molecule	product	bond dissociation enthalpy (kcal/mol)
2-furyl	Clc1ccc(C(Cl)Cc2ccco2)cc1	Clc1ccc(C(Cl)[CH]c2ccco2)cc1 + [H]	86.1
4-aminophenyl	Nc1ccc(CC(Cl)c2ccc(Cl)cc2)cc1	Nc1ccc([CH]C(Cl)c2ccc(Cl)cc2)cc1 + [H]	88.2
4-methylphenyl	Cc1ccc(CC(Cl)c2ccc(Cl)cc2)cc1	Cc1ccc([CH]C(Cl)c2ccc(Cl)cc2)cc1 + [H]	91.0
hydroxy	OCC(Cl)c1ccc(Cl)cc1	O[CH]C(Cl)c1ccc(Cl)cc1 + [H]	94.4
chloro	ClCC(Cl)c1ccc(Cl)cc1	Cl[CH]C(Cl)c1ccc(Cl)cc1 + [H]	97.5
H	CC(Cl)c1ccc(Cl)cc1	[CH2]C(Cl)c1ccc(Cl)cc1 + [H]	101.7